## Bonds broken and formed (calculated, isolated molecules, 298.15 K, bond dissociation enthalpies in kJ/mol, from a machine-learned potential, ±2 kJ/mol)

O=C(CO)CC(O)C(F)F + hydrogen sulfide (S) -> O=C(CO)CS + OCC(F)F
Broken: C-C in O=C(CO)CC(O)C(F)F 348.8, S-H in hydrogen sulfide (S) 380.5
Formed: C-S in O=C(CO)CS 281.3, C-H in OCC(F)F 405.7
ΔH = 729.3 - 687.0 = 42.3 kJ/mol

C=NC(=O)CC(C)(C)C + ammonia (N) -> C=NC(N)=O + neopentane (CC(C)(C)C)
Broken: C-C in C=NC(=O)CC(C)(C)C 293.2, N-H in ammonia (N) 448.6
Formed: C-N in C=NC(N)=O 355.3, C-H in neopentane (CC(C)(C)C) 428.9
ΔH = 741.8 - 784.2 = -42.4 kJ/mol

CC(=O)OCC(=O)NCCN + hydrogen chloride (Cl) -> NCl + CCNC(=O)COC(C)=O
Broken: N-C in CC(=O)OCC(=O)NCCN 368.7, Cl-H in hydrogen chloride (Cl) 431.1
Formed: N-Cl in NCl 256.4, C-H in CCNC(=O)COC(C)=O 427.8
ΔH = 799.8 - 684.2 = 115.6 kJ/mol